Bonds broken and formed (calculated, isolated molecules, 298.15 K, bond dissociation enthalpies in kJ/mol, ±3 kJ/mol):

C=Cc1cccc(CCOC(C)=O)c1 + chlorine (ClCl) → C=Cc1cccc(CCl)c1 + CC(=O)OCCl
Broken: C-C in C=Cc1cccc(CCOC(C)=O)c1 325.7, Cl-Cl in chlorine (ClCl) 242.0
Formed: C-Cl in C=Cc1cccc(CCl)c1 299.1, C-Cl in CC(=O)OCCl 338.4
ΔH = 567.7 - 637.5 = -69.8 kJ/mol

CC(=O)c1cccc(NC(=O)CCl)c1 + methane (C) → chloroethane (CCCl) + CC(=O)c1cccc(NC=O)c1
Broken: C-C in CC(=O)c1cccc(NC(=O)CCl)c1 356.9, C-H in methane (C) 438.0
Formed: C-C in chloroethane (CCCl) 373.0, C-H in CC(=O)c1cccc(NC=O)c1 394.0
ΔH = 794.9 - 767.0 = 27.9 kJ/mol